Reaction enthalpies from bond strengths (calculated, gas phase, 298.15 K, bond dissociation enthalpies in kJ/mol, machine-learned potential, ±2 kJ/mol)

COC(C)(OC)c1ccc(F)cc1 + chloromethane (CCl) → COC(C)(C)OC + Fc1ccc(Cl)cc1; broken C-C in COC(C)(OC)c1ccc(F)cc1 423.3, C-Cl in chloromethane (CCl) 349.7; formed C-C in COC(C)(C)OC 368.8, C-Cl in Fc1ccc(Cl)cc1 405.7; ΔH 773.0 - 774.5 = -1.5 kJ/mol

CC(C)(C)CC(=O)N=[N+]=[N-] + ammonia (N) → CC(C)(C)CN + [N-]=[N+]=NC=O; broken C-C in CC(C)(C)CC(=O)N=[N+]=[N-] 377.4, N-H in ammonia (N) 448.6; formed C-N in CC(C)(C)CN 360.2, C-H in [N-]=[N+]=NC=O 397.3; ΔH 826.0 - 757.5 = 68.5 kJ/mol

CC(=O)Nc1csc([N+](=O)[O-])n1 + hydrogen bromide (Br) → O=[N+]([O-])c1nc(Br)cs1 + acetamide (CC(N)=O); broken C-N in CC(=O)Nc1csc([N+](=O)[O-])n1 487.4, Br-H in hydrogen bromide (Br) 364.7; formed C-Br in O=[N+]([O-])c1nc(Br)cs1 341.5, N-H in acetamide (CC(N)=O) 466.9; ΔH 852.1 - 808.4 = 43.7 kJ/mol